Enthalpies of isomers, computed (gas phase, 298.15 K)

C5H11NO3S (±0.5 kcal/mol):

isomer: ΔH relative to the lowest isomer listed (kcal/mol)
CC(=O)N[C@H](O)[C@H](O)CS: 0.0
CSCOC(=O)[C@H](O)CN: 16.5
CS(=O)(=O)[C@H]1C[C@@H](N)CO1: 29.1
C/N=C(\COC)S(C)(=O)=O: 52.9

C10H10S (±0.2 kcal/mol):

C#CC[C@H]1C[C@@H]1c1cccs1: 0.0
C#CC[C@H]1C[C@H]1c1cccs1: 0.2

C8H13NO (±0.2 kcal/mol):

C#CCC/C(=N\CC)OC: 0.0
C#CCC/C(=N/CC)OC: 3.1

C15H15N (±0.3 kcal/mol):

Cc1ccc(C/N=C/c2ccccc2)cc1: 0.0
Cc1ccc(C/N=C\c2ccccc2)cc1: 5.1

C9H11N7 (±0.3 kcal/mol):

CC(C)n1nnc(/N=N/c2ccccn2)n1: 0.0
CC(C)n1nnc(/N=N\c2ccccn2)n1: 6.2

C14H23N3O (±0.3 kcal/mol):

C[C@H]1CCCCC[C@@H]1N(C)c1ccc(/C=N\O)[nH]1: 0.0
C[C@H]1CCCCC[C@@H]1N(C)c1ccc(/C=N/O)[nH]1: 1.8
C[C@H]1CCCCC[C@H]1N(C)c1ccc(/C=N\O)[nH]1: 2.8
C[C@H]1CCCCC[C@H]1N(C)c1ccc(/C=N/O)[nH]1: 4.7